Calculated conformers (gas phase, atoms numbered as in the SMILES, hydrogens last, from a machine-learned potential, ±0.4 kJ/mol)

CN(c1ncn[nH]1)[C@@]1(/C=N/O)CCN[C@H]1/C=N/O:

| conformer | shape | ΔE (kJ/mol) |
| --- | --- | --- |
| 1 | C1-N2-C3-N4 20°; C1-N2-C8-C9 -39°; N2-C8-C9-N10 124°; C9-N10-O11-H25 179°; N14-C15-C16-N17 -125°; hydrogen bond N7-H···N14 1.88 Å | 0.00 |
| 2 | C1-N2-C3-N4 169°; C1-N2-C8-C9 -78°; N2-C8-C9-N10 99°; C9-N10-O11-H25 -177°; N14-C15-C16-N17 3° | 4.75 |
| 3 | C1-N2-C3-N4 14°; C1-N2-C8-C9 -75°; N2-C8-C9-N10 109°; C9-N10-O11-H25 -180°; N14-C15-C16-N17 -126°; hydrogen bond N7-H···N17 2.05 Å | 5.29 |
| 4 | C1-N2-C3-N4 52°; C1-N2-C8-C9 64°; N2-C8-C9-N10 89°; C9-N10-O11-H25 -179°; N14-C15-C16-N17 -8°; hydrogen bond N7-H···N10 2.13 Å | 13.14 |
| 5 | C1-N2-C3-N4 153°; C1-N2-C8-C9 -78°; N2-C8-C9-N10 98°; C9-N10-O11-H25 -178°; N14-C15-C16-N17 -113° | 14.95 |

CN(c1ncn[nH]1)[C@@H]1CO[C@@H]2COCC[C@@H]2C1:

| conformer | shape | ΔE (kJ/mol) |
| --- | --- | --- |
| 1 | C1-N2-C3-N4 165°; C1-N2-C8-C9 58° | 0.00 |
| 2 | C1-N2-C3-N4 -165°; C1-N2-C8-C9 53° | 3.08 |
| 3 | C1-N2-C3-N4 -15°; C1-N2-C8-C9 55° | 7.57 |
| 4 | C1-N2-C3-N4 164°; C1-N2-C8-C9 58° | 9.24 |

CN(c1ncn[nH]1)[C@@H]1CO[C@@H]2COCC[C@H]2C1:

| conformer | shape | ΔE (kJ/mol) |
| --- | --- | --- |
| 1 | C1-N2-C3-N4 5°; C1-N2-C8-C9 -156°; hydrogen bond N7-H···O10 1.96 Å | 0.00 |
| 2 | C1-N2-C3-N4 171°; C1-N2-C8-C9 45° | 1.67 |
| 3 | C1-N2-C3-N4 -168°; C1-N2-C8-C9 -139° | 2.54 |
| 4 | C1-N2-C3-N4 -167°; C1-N2-C8-C9 56° | 4.36 |
| 5 | C1-N2-C3-N4 164°; C1-N2-C8-C9 58° | 4.42 |

CN(c1ncn[nH]1)[C@@H]1CO[C@H]2COCC[C@@H]2C1:

| conformer | shape | ΔE (kJ/mol) |
| --- | --- | --- |
| 1 | C1-N2-C3-N4 164°; C1-N2-C8-C9 70°; N2 on C8 equatorial; C12 on C11 equatorial; C15 on C16 equatorial; O10 on C11 equatorial; C17 on C16 equatorial | 0.00 |
| 2 | C1-N2-C3-N4 -167°; C1-N2-C8-C9 61°; N2 on C8 equatorial; C12 on C11 equatorial; C15 on C16 equatorial; O10 on C11 equatorial; C17 on C16 equatorial | 0.74 |
| 3 | C1-N2-C3-N4 -169°; C1-N2-C8-C9 -142°; N2 on C8 equatorial; C12 on C11 equatorial; C15 on C16 equatorial; O10 on C11 equatorial; C17 on C16 equatorial | 2.11 |
| 4 | C1-N2-C3-N4 -10°; C1-N2-C8-C9 68°; N2 on C8 equatorial; C12 on C11 equatorial; C15 on C16 equatorial; O10 on C11 equatorial; C17 on C16 equatorial | 3.59 |

CN(c1ncn[nH]1)[C@@H]1CO[C@H]2COCC[C@H]2C1:

| conformer | shape | ΔE (kJ/mol) |
| --- | --- | --- |
| 1 | C1-N2-C3-N4 -168°; C1-N2-C8-C9 58°; N2 on C8 equatorial; C12 on C11 equatorial; C15 on C16 axial; O10 on C11 axial; C17 on C16 equatorial | 0.00 |
| 2 | C1-N2-C3-N4 -168°; C1-N2-C8-C9 -3°; N2 on C8 axial; C12 on C11 axial; C15 on C16 equatorial; O10 on C11 equatorial; C17 on C16 axial | 7.63 |
| 3 | C1-N2-C3-N4 16°; C1-N2-C8-C9 -6°; N2 on C8 axial; C12 on C11 axial; C15 on C16 equatorial; O10 on C11 equatorial; C17 on C16 axial | 13.88 |
| 4 | C1-N2-C3-N4 18°; C1-N2-C8-C9 -8°; N2 on C8 axial; C12 on C11 axial; C15 on C16 equatorial; O10 on C11 equatorial; C17 on C16 axial | 13.89 |
| 5 | C1-N2-C3-N4 165°; C1-N2-C8-C9 69° | 14.45 |

CN(c1ncncc1C(F)F)C1CC1:

| conformer | shape | ΔE (kJ/mol) |
| --- | --- | --- |
| 1 | C1-N2-C3-N4 -14°; C7-C8-C9-F10 122°; C1-N2-C12-C13 48° | 0.00 |
| 2 | C1-N2-C3-N4 12°; C7-C8-C9-F10 72°; C1-N2-C12-C13 -123° | 2.10 |
| 3 | C1-N2-C3-N4 -14°; C7-C8-C9-F10 -102°; C1-N2-C12-C13 117° | 5.77 |